Computed reaction thermochemistry (gas phase, 298.15 K, from a machine-learned potential, ±0.03 eV)

reaction: type | ΔH (eV)
- CSC1CCC(CO)CC1 + hydrogen peroxide, OO = CS(=O)C1CCC(CO)CC1 + water, O: oxidation of the sulfur atom with hydrogen peroxide | -2.279
- CSC1CCC(CO)CC1 = CSC1CCC(C=O)CC1 + hydrogen, [H][H]: loss of hydrogen from the alcohol | 0.735
- CSC1CCC(CO)CC1 = C=C1CCC(SC)CC1 + water, O: loss of water | 0.300
- CSC1CCC(CO)CC1 + chlorine, ClCl = OCC1CCC(SCCl)CC1 + hydrogen chloride, Cl: chlorination of a saturated carbon | -1.174
- CSC1CCC(CO)CC1 + methane, C = methanol, CO + CSC1CCC(C)CC1: exchange of groups with methane | 0.227
- CSC1CCC(CO)CC1 + chlorine, ClCl = CSC1CCC(Cl)(CO)CC1 + hydrogen chloride, Cl: chlorination of a saturated carbon | -1.516
- CSC1CCC(Cl)CC1 + chlorine, ClCl = CSC1CCC(Cl)CC1Cl + hydrogen chloride, Cl: chlorination of a saturated carbon | -1.330
- CSC1CCC(Cl)CC1 + water, O = CSC1CCC(O)CC1 + hydrogen chloride, Cl: exchange of chlorine for hydroxyl | 0.250
- CSC1CCC(Cl)CC1 = CSC1CC=CCC1 + hydrogen chloride, Cl: loss of hydrogen chloride | 0.702
- CSC1CCC(Cl)CC1 + hydrogen peroxide, OO = CS(=O)C1CCC(Cl)CC1 + water, O: oxidation of the sulfur atom with hydrogen peroxide | -2.255
- CSC1CCC(Cl)CC1 + chlorine, ClCl = CSC1(Cl)CCC(Cl)CC1 + hydrogen chloride, Cl: chlorination of a saturated carbon | -1.389
- CSC1CCC(F)CC1 + hydrogen peroxide, OO = CS(=O)C1CCC(F)CC1 + water, O: oxidation of the sulfur atom with hydrogen peroxide | -2.265
- CSC1CCC(F)CC1 + chlorine, ClCl = CSC1CCC(F)(Cl)CC1 + hydrogen chloride, Cl: chlorination of a saturated carbon | -1.439
- CSC1CCC(F)CC1 + chlorine, ClCl = CSC1CCC(F)CC1Cl + hydrogen chloride, Cl: chlorination of a saturated carbon | -1.310